## Bond dissociation enthalpies, computed (gas phase, 298.15 K, some bonds left out, machine-learned potential, ±0.02 eV)

### N#CCCCCCBr

| bond | radicals formed | bond dissociation enthalpy (eV) |
| --- | --- | --- |
| C-Br | [CH2]CCCCC#N + bromine atom, [Br] | 3.095 |
| C-C | [CH2]C#N + [CH2]CCCBr | 3.611 |
| C-C | [CH2]CCC#N + [CH2]CBr | 3.796 |
| C-C | [CH2]CCCC#N + [CH2]Br | 3.887 |
| C-C | [CH2]CC#N + [CH2]CCBr | 3.942 |
| C-H | N#C[CH]CCCCBr + hydrogen atom, [H] | 4.045 |
| C-H | N#CCCC[CH]CBr + hydrogen atom, [H] | 4.195 |
| C-H | N#CCCCC[CH]Br + hydrogen atom, [H] | 4.289 |
| C-H | N#CCC[CH]CCBr + hydrogen atom, [H] | 4.322 |
| C-H | N#CC[CH]CCCBr + hydrogen atom, [H] | 4.353 |
| C-C | [C]#N + [CH2]CCCCBr | 5.264 |

### CC(=O)c1ccc2cc(C)oc2c1

| bond | radicals formed | bond dissociation enthalpy (eV) |
| --- | --- | --- |
| C-C | methyl radical, [CH3] + Cc1cc2ccc([C]=O)cc2o1 | 3.672 |
| C-H | [CH2]c1cc2ccc(C(C)=O)cc2o1 + hydrogen atom, [H] | 3.764 |
| C-H | [CH2]C(=O)c1ccc2cc(C)oc2c1 + hydrogen atom, [H] | 4.196 |
| C-C | acetyl radical, C[C]=O + Cc1cc2cc[c]cc2o1 | 4.289 |
| C-H | CC(=O)c1[c]cc2cc(C)oc2c1 + hydrogen atom, [H] | 4.870 |
| C-H | CC(=O)c1c[c]c2cc(C)oc2c1 + hydrogen atom, [H] | 4.919 |
| C-C | CC(=O)c1ccc2c[c]oc2c1 + methyl radical, [CH3] | 4.934 |
| C-H | CC(=O)c1[c]c2oc(C)cc2cc1 + hydrogen atom, [H] | 4.948 |
| C-H | CC(=O)c1ccc2[c]c(C)oc2c1 + hydrogen atom, [H] | 5.215 |

### O=[N+]([O-])OCc1cccs1

| bond | radicals formed | bond dissociation enthalpy (eV) |
| --- | --- | --- |
| N-O | O=[N+][O-] + [O]Cc1cccs1 | 1.826 |
| C-O | [O][N+](=O)[O-] + [CH2]c1cccs1 | 2.907 |
| C-C | [CH2]O[N+](=O)[O-] + [c]1cccs1 | 4.645 |
| C-H | O=[N+]([O-])OCc1c[c]cs1 + hydrogen atom, [H] | 5.024 |
| C-H | O=[N+]([O-])OCc1[c]ccs1 + hydrogen atom, [H] | 5.027 |
| C-H | O=[N+]([O-])OCc1cc[c]s1 + hydrogen atom, [H] | 5.108 |

### CC(=O)c1cc2cccc(C(C)C)c2[nH]1

| bond | radicals formed | bond dissociation enthalpy (eV) |
| --- | --- | --- |
| C-C | C[CH]c1cccc2cc(C(C)=O)[nH]c12 + methyl radical, [CH3] | 3.269 |
| C-H | C[C](C)c1cccc2cc(C(C)=O)[nH]c12 + hydrogen atom, [H] | 3.765 |
| C-C | methyl radical, [CH3] + CC(C)c1cccc2cc([C]=O)[nH]c12 | 3.806 |
| N-H | CC(=O)C1=Cc2cccc(C(C)C)c2[N]1 + hydrogen atom, [H] | 4.067 |
| C-H | [CH2]C(=O)c1cc2cccc(C(C)C)c2[nH]1 + hydrogen atom, [H] | 4.165 |
| C-H | [CH2]C(C)c1cccc2cc(C(C)=O)[nH]c12 + hydrogen atom, [H] | 4.376 |
| C-C | CC(=O)c1cc2ccc[c]c2[nH]1 + isopropyl radical, C[CH]C | 4.440 |
| C-C | acetyl radical, C[C]=O + CC(C)c1cccc2c[c][nH]c12 | 4.739 |
| C-H | CC(=O)c1cc2cc[c]c(C(C)C)c2[nH]1 + hydrogen atom, [H] | 4.862 |
| C-H | CC(=O)c1cc2c[c]cc(C(C)C)c2[nH]1 + hydrogen atom, [H] | 4.897 |
| C-H | CC(=O)c1cc2[c]ccc(C(C)C)c2[nH]1 + hydrogen atom, [H] | 4.920 |
| C-H | CC(=O)c1[c]c2cccc(C(C)C)c2[nH]1 + hydrogen atom, [H] | 5.184 |